## Computed geometry and vibrations (isolated molecules, Å, at the energy minimum)

### CSc1cccc(S(=O)(=O)NCC(F)(F)F)c1, C9H10F3NO2S2

Harmonic vibrations (cm^-1): 19, 25, 33, 53, 78, 116, 117, 165, 175, 195, 227, 254, 287, 314, 323, 346, 364, 382, 437, 451, 491, 502, 542, 558, 586, 601, 640, 669, 683, 700, 749, 803, 808, 855, 892, 901, 929, 975, 987, 990, 1000, 1011, 1104, 1119, 1143, 1149, 1186, 1190, 1208, 1211, 1293, 1299, 1329, 1341, 1362, 1398, 1427, 1443, 1477, 1478, 1491, 1500, 1502, 1614, 1627, 3040, 3048, 3139, 3140, 3152, 3183, 3201, 3215, 3224, 3565
Zero-point energy: 503 kJ/mol
Entropy at 298.15 K (vibrations below 60 cm^-1 counted as 60): 550.9 J/(mol K)
Rotational constants (GHz): 0.509, 0.228, 0.193

27
C9H10F3NO2S2
C -2.58 -0.20 2.68
S -2.96 -1.56 1.56
C -1.48 -1.70 0.62
C -1.45 -2.70 -0.36
C -0.33 -2.90 -1.14
C 0.80 -2.09 -0.97
C 0.76 -1.10 -0.00
S 2.14 -0.02 0.18
O 3.30 -0.70 -0.27
O 2.05 0.58 1.47
N 1.89 1.19 -0.90
C 0.74 2.04 -0.72
C 0.92 3.32 -1.50
F 1.95 4.04 -1.07
F -0.18 4.07 -1.41
F 1.13 3.06 -2.80
C -0.36 -0.90 0.80
H -3.47 -0.07 3.29
H -2.38 0.72 2.14
H -1.74 -0.45 3.33
H -2.32 -3.33 -0.49
H -0.32 -3.68 -1.88
H 1.69 -2.24 -1.56
H 2.05 0.88 -1.85
H 0.66 2.30 0.33
H -0.20 1.59 -1.05
H -0.32 -0.13 1.56

### CSc1cccc(S(=O)(=O)NCF)c1, C8H10FNO2S2

Harmonic vibrations (cm^-1): 17, 50, 55, 77, 116, 127, 179, 229, 253, 267, 271, 305, 341, 367, 405, 437, 462, 470, 534, 563, 598, 619, 682, 694, 748, 792, 802, 835, 890, 930, 978, 991, 998, 998, 1012, 1100, 1104, 1121, 1146, 1181, 1189, 1208, 1301, 1304, 1342, 1362, 1406, 1423, 1444, 1473, 1478, 1494, 1504, 1515, 1615, 1630, 3046, 3104, 3139, 3151, 3176, 3182, 3202, 3220, 3231, 3600
Zero-point energy: 469 kJ/mol
Entropy at 298.15 K (vibrations below 60 cm^-1 counted as 60): 498.2 J/(mol K)
Rotational constants (GHz): 0.820, 0.397, 0.321

24
C8H10FNO2S2
C -1.62 -0.99 -2.83
S -2.04 -2.14 -1.52
C -0.96 -1.65 -0.23
C -1.09 -2.32 1.00
C -0.28 -2.00 2.07
C 0.69 -1.00 1.95
C 0.80 -0.34 0.74
S 1.98 0.96 0.58
O 2.92 0.83 1.64
O 2.38 1.03 -0.79
N 1.18 2.36 0.88
C 0.36 2.98 -0.10
F -0.88 2.37 -0.23
C 0.00 -0.66 -0.36
H -0.59 -1.13 -3.17
H -2.29 -1.23 -3.65
H -1.78 0.03 -2.52
H -1.84 -3.10 1.10
H -0.39 -2.53 3.00
H 1.34 -0.74 2.77
H 0.92 2.49 1.84
H 0.86 2.91 -1.07
H 0.18 4.01 0.18
H 0.15 -0.12 -1.28

### CSc1cccc(S(=O)(=O)NCN)c1, C8H12N2O2S2

Harmonic vibrations (cm^-1): 21, 31, 53, 61, 116, 130, 172, 191, 228, 252, 276, 299, 336, 346, 362, 390, 436, 443, 489, 510, 580, 602, 627, 682, 698, 749, 796, 801, 820, 891, 899, 926, 961, 976, 990, 998, 1011, 1046, 1104, 1119, 1147, 1151, 1189, 1206, 1222, 1298, 1340, 1361, 1386, 1403, 1410, 1442, 1461, 1478, 1492, 1502, 1515, 1615, 1628, 1673, 3048, 3050, 3132, 3139, 3152, 3182, 3200, 3216, 3226, 3519, 3558, 3608
Zero-point energy: 535 kJ/mol
Entropy at 298.15 K (vibrations below 60 cm^-1 counted as 60): 510.0 J/(mol K)
Rotational constants (GHz): 0.779, 0.354, 0.300

26
C8H12N2O2S2
C -3.18 -1.77 0.43
S -2.70 -1.19 2.06
C -1.43 -0.04 1.70
C -0.84 0.62 2.78
C 0.16 1.56 2.59
C 0.61 1.85 1.31
C 0.03 1.19 0.23
S 0.63 1.50 -1.40
O -0.39 1.09 -2.31
O 1.19 2.81 -1.42
N 1.89 0.47 -1.62
C 1.65 -0.98 -1.61
N 2.62 -1.72 -2.36
C -0.98 0.25 0.41
H -3.55 -0.96 -0.19
H -2.35 -2.27 -0.07
H -3.97 -2.49 0.59
H -1.19 0.40 3.79
H 0.59 2.07 3.44
H 1.37 2.60 1.13
H 2.70 0.78 -1.11
H 1.65 -1.36 -0.59
H 0.67 -1.14 -2.04
H 2.68 -1.37 -3.31
H 3.54 -1.66 -1.95
H -1.41 -0.22 -0.46

### CSc1cccc(S(=O)(=O)NCS)c1, C8H11NO2S3

Harmonic vibrations (cm^-1): 20, 33, 53, 73, 116, 136, 152, 178, 225, 235, 256, 289, 298, 325, 345, 369, 430, 437, 484, 506, 580, 596, 629, 682, 699, 749, 760, 798, 802, 821, 902, 912, 928, 976, 990, 999, 1011, 1054, 1100, 1104, 1118, 1148, 1190, 1208, 1238, 1298, 1332, 1341, 1362, 1390, 1438, 1447, 1478, 1491, 1502, 1508, 1614, 1627, 2706, 3027, 3048, 3140, 3142, 3152, 3181, 3200, 3214, 3223, 3555
Zero-point energy: 487 kJ/mol
Entropy at 298.15 K (vibrations below 60 cm^-1 counted as 60): 516.8 J/(mol K)
Rotational constants (GHz): 0.633, 0.299, 0.259

25
C8H11NO2S3
C -1.10 0.98 -3.31
S 0.36 1.95 -2.89
C 0.55 1.63 -1.17
C 1.61 2.27 -0.53
C 1.83 2.10 0.83
C 0.99 1.28 1.58
C -0.06 0.65 0.93
S -1.10 -0.45 1.85
O -1.11 -0.03 3.20
O -2.29 -0.64 1.09
N -0.32 -1.90 1.84
C -0.10 -2.56 0.57
S 0.66 -4.18 0.81
C -0.30 0.81 -0.43
H -1.97 1.32 -2.75
H -0.93 -0.08 -3.14
H -1.26 1.15 -4.37
H 2.27 2.91 -1.10
H 2.65 2.61 1.31
H 1.12 1.16 2.64
H 0.49 -1.89 2.45
H -1.06 -2.66 0.07
H 0.58 -2.02 -0.09
H -0.36 -4.71 1.49
H -1.15 0.31 -0.87

### Cc1cccc(S(=O)(=O)NCC#N)c1, C9H10N2O2S

Harmonic vibrations (cm^-1): 20, 44, 48, 56, 116, 163, 196, 211, 227, 289, 321, 336, 346, 391, 433, 456, 488, 526, 550, 567, 602, 628, 700, 712, 797, 817, 886, 907, 911, 941, 1002, 1012, 1016, 1018, 1067, 1112, 1123, 1129, 1187, 1201, 1253, 1268, 1314, 1342, 1371, 1405, 1418, 1452, 1466, 1478, 1497, 1504, 1518, 1628, 1650, 2291, 3042, 3084, 3112, 3133, 3134, 3180, 3194, 3200, 3213, 3576
Zero-point energy: 480 kJ/mol
Entropy at 298.15 K (vibrations below 60 cm^-1 counted as 60): 488.5 J/(mol K)
Rotational constants (GHz): 0.890, 0.535, 0.447

24
C9H10N2O2S
C -0.46 -2.82 -1.39
C -0.49 -1.32 -1.31
C -1.54 -0.60 -1.87
C -1.60 0.79 -1.77
C -0.60 1.48 -1.10
C 0.45 0.76 -0.53
S 1.67 1.61 0.40
O 2.79 0.74 0.56
O 1.78 2.93 -0.11
N 1.04 1.80 1.91
C 0.83 0.63 2.75
C -0.43 -0.09 2.50
N -1.43 -0.64 2.31
C 0.51 -0.63 -0.64
H 0.57 -3.19 -1.39
H -0.97 -3.26 -0.53
H -0.95 -3.18 -2.29
H -2.33 -1.13 -2.39
H -2.41 1.33 -2.22
H -0.61 2.56 -1.03
H 0.30 2.49 1.94
H 0.85 0.94 3.80
H 1.67 -0.04 2.60
H 1.35 -1.15 -0.21